Relaxed molecules, calculated positions (Å). Atoms in the order of the SMILES, hydrogens last

O=C(O)/C=C\C(=O)CCCl

Bonds of each atom but hydrogen, with their lengths:
O1: C2 1.208
C2: O1 1.208, O3 1.343, C4 1.475
O3: C2 1.343, H11 0.966
C4: C2 1.475, C5 1.334, H12 1.080
C5: C4 1.334, C6 1.503, H13 1.084
C6: C5 1.503, O7 1.210, C8 1.510
O7: C6 1.210
C8: C6 1.510, C9 1.512, H14 1.093, H15 1.088
C9: C8 1.512, Cl10 1.784, H16 1.083, H17 1.085
Cl10: C9 1.784

17
O=C(O)/C=C\C(=O)CCCl
O -0.057 -0.476 1.636
C -1.174 -0.018 1.681
O -2.059 -0.339 2.639
C -1.736 0.942 0.712
C -1.023 1.358 -0.336
C 0.391 0.943 -0.634
O 1.286 1.741 -0.471
C 0.614 -0.423 -1.238
C 2.015 -0.918 -0.956
Cl 2.276 -2.499 -1.741
H -1.614 -0.961 3.229
H -2.734 1.309 0.899
H -1.443 2.093 -1.013
H 0.456 -0.331 -2.316
H -0.126 -1.126 -0.861
H 2.763 -0.236 -1.342
H 2.164 -1.057 0.110

O=C1[C@H](OC(F)(F)F)CC[C@H]1c1ccc(F)cc1

Bonds of each atom but hydrogen, with their lengths:
O1: C2 1.199
C2: O1 1.199, C3 1.536, C11 1.528
C3: C2 1.536, O4 1.424, C9 1.520, H19 1.094
O4: C3 1.424, C5 1.339
C5: O4 1.339, F6 1.341, F7 1.337, F8 1.318
F6: C5 1.341
F7: C5 1.337
F8: C5 1.318
C9: C3 1.520, C10 1.532, H20 1.091, H21 1.085
C10: C9 1.532, C11 1.536, H22 1.087, H23 1.093
C11: C2 1.528, C10 1.536, C12 1.499, H24 1.096
C12: C11 1.499, C13 1.392, C18 1.397
C13: C12 1.392, C14 1.391, H25 1.083
C14: C13 1.391, C15 1.381, H26 1.079
C15: C14 1.381, F16 1.342, C17 1.385
F16: C15 1.342
C17: C15 1.385, C18 1.388, H27 1.079
C18: C12 1.397, C17 1.388, H28 1.082

28
O=C1[C@H](OC(F)(F)F)CC[C@H]1c1ccc(F)cc1
O 0.932 -0.778 1.822
C -0.008 -0.449 1.155
C -1.242 0.293 1.689
O -1.591 -0.252 2.957
C -2.192 0.593 3.804
F -3.321 1.109 3.297
F -1.416 1.632 4.129
F -2.493 -0.067 4.904
C -2.285 0.129 0.595
C -1.432 0.177 -0.677
C -0.210 -0.690 -0.340
C 1.009 -0.474 -1.185
C 1.381 -1.409 -2.147
C 2.485 -1.200 -2.967
C 3.214 -0.039 -2.803
F 4.281 0.175 -3.588
C 2.882 0.913 -1.854
C 1.775 0.686 -1.048
H -0.957 1.343 1.800
H -2.752 -0.851 0.703
H -3.060 0.888 0.629
H -1.962 -0.178 -1.557
H -1.108 1.201 -0.878
H -0.509 -1.742 -0.411
H 0.801 -2.316 -2.261
H 2.780 -1.919 -3.716
H 3.485 1.802 -1.754
H 1.516 1.421 -0.297

C=CC[C@H](C=C)S/C=C/C

Bonds of each atom but hydrogen, with their lengths:
C1: C2 1.333, H11 1.080, H12 1.082
C2: C1 1.333, C3 1.496, H13 1.085
C3: C2 1.496, C4 1.533, H14 1.091, H15 1.094
C4: C3 1.533, C5 1.491, S7 1.828, H16 1.091
C5: C4 1.491, C6 1.333, H17 1.085
C6: C5 1.333, H18 1.081, H19 1.080
S7: C4 1.828, C8 1.752
C8: S7 1.752, C9 1.336, H20 1.084
C9: C8 1.336, C10 1.495, H21 1.085
C10: C9 1.495, H22 1.090, H23 1.088, H24 1.091

24
C=CC[C@H](C=C)S/C=C/C
C -3.791 -0.634 -1.709
C -2.546 -1.105 -1.635
C -1.822 -1.345 -0.348
C -0.547 -0.501 -0.244
C 0.470 -0.880 -1.267
C 1.058 -0.016 -2.095
S 0.118 -0.772 1.437
C 1.458 0.357 1.440
C 1.750 1.126 2.493
C 2.959 2.002 2.563
H -4.274 -0.472 -2.661
H -4.357 -0.404 -0.816
H -2.003 -1.320 -2.549
H -2.477 -1.115 0.494
H -1.541 -2.399 -0.264
H -0.800 0.556 -0.336
H 0.739 -1.931 -1.295
H 0.809 1.036 -2.074
H 1.798 -0.340 -2.812
H 2.090 0.352 0.559
H 1.089 1.110 3.353
H 2.678 3.035 2.766
H 3.517 1.972 1.629
H 3.625 1.686 3.367

CC(C)CO

Bonds of each atom but hydrogen, with their lengths:
C1: C2 1.522, H6 1.090, H7 1.092, H8 1.090
C2: C1 1.522, C3 1.523, C4 1.515, H9 1.094
C3: C2 1.523, H10 1.093, H11 1.091, H12 1.087
C4: C2 1.515, O5 1.421, H13 1.097, H14 1.095
O5: C4 1.421, H15 0.957

15
CC(C)CO
C -0.123 -1.127 1.170
C 0.401 -0.183 0.097
C 0.137 -0.733 -1.298
C -0.228 1.184 0.269
O 0.351 2.076 -0.674
H 0.088 -0.754 2.172
H -1.204 -1.253 1.077
H 0.333 -2.112 1.074
H 1.480 -0.060 0.228
H -0.937 -0.852 -1.460
H 0.603 -1.711 -1.424
H 0.524 -0.064 -2.063
H -1.311 1.106 0.112
H -0.058 1.543 1.289
H -0.054 2.937 -0.567

CC(=O)O/C=N/C(=O)CC1CC1

Bonds of each atom but hydrogen, with their lengths:
C1: C2 1.492, H13 1.088, H14 1.088, H15 1.084
C2: C1 1.492, O3 1.195, O4 1.382
O3: C2 1.195
O4: C2 1.382, C5 1.360
C5: O4 1.360, N6 1.259, H16 1.085
N6: C5 1.259, C7 1.418
C7: N6 1.418, O8 1.208, C9 1.505
O8: C7 1.208
C9: C7 1.505, C10 1.508, H17 1.089, H18 1.092
C10: C9 1.508, C11 1.502, C12 1.499, H19 1.081
C11: C10 1.502, C12 1.507, H20 1.081, H21 1.079
C12: C10 1.499, C11 1.507, H22 1.079, H23 1.079

23
CC(=O)O/C=N/C(=O)CC1CC1
C -1.725 -3.412 2.577
C -0.686 -2.831 1.677
O 0.487 -3.061 1.687
O -1.278 -1.945 0.797
C -0.473 -1.374 -0.139
N -0.959 -0.470 -0.868
C -0.088 0.021 -1.874
O 0.511 -0.710 -2.627
C -0.029 1.524 -1.931
C 0.365 2.118 -0.602
C 1.808 2.061 -0.190
C 1.182 3.375 -0.580
H -2.478 -3.922 1.979
H -2.224 -2.611 3.118
H -1.257 -4.103 3.268
H 0.541 -1.759 -0.180
H 0.690 1.794 -2.703
H -1.013 1.890 -2.231
H -0.366 2.002 0.186
H 2.504 1.615 -0.886
H 2.039 1.901 0.852
H 0.989 4.093 0.202
H 1.465 3.801 -1.530

COC[C@H]1O[C@@H]1F

Bonds of each atom but hydrogen, with their lengths:
C1: O2 1.418, H8 1.087, H9 1.089, H10 1.094
O2: C1 1.418, C3 1.407
C3: O2 1.407, C4 1.502, H11 1.094, H12 1.091
C4: C3 1.502, O5 1.454, C6 1.450, H13 1.085
O5: C4 1.454, C6 1.387
C6: C4 1.450, O5 1.387, F7 1.353, H14 1.081
F7: C6 1.353

14
COC[C@H]1O[C@@H]1F
C 1.184 1.478 0.458
O -0.061 1.267 -0.187
C -0.040 0.188 -1.090
C -0.485 -1.100 -0.458
O 0.119 -1.448 0.818
C -1.232 -1.138 0.784
F -2.062 -2.181 1.016
H 1.039 2.305 1.149
H 1.504 0.594 1.008
H 1.952 1.751 -0.271
H 0.956 0.064 -1.526
H -0.733 0.423 -1.899
H -0.598 -1.950 -1.123
H -1.546 -0.254 1.321

CSCC(=C=O)C1CCC1

Bonds of each atom but hydrogen, with their lengths:
C1: S2 1.798, H11 1.086, H12 1.089, H13 1.088
S2: C1 1.798, C3 1.816
C3: S2 1.816, C4 1.502, H14 1.090, H15 1.090
C4: C3 1.502, C5 1.316, C7 1.498
C5: C4 1.316, O6 1.167
O6: C5 1.167
C7: C4 1.498, C8 1.551, C10 1.542, H16 1.092
C8: C7 1.551, C9 1.545, H17 1.090, H18 1.087
C9: C8 1.545, C10 1.544, H19 1.089, H20 1.086
C10: C7 1.542, C9 1.544, H21 1.091, H22 1.086

22
CSCC(=C=O)C1CCC1
C 2.785 1.819 -0.555
S 2.085 1.533 1.076
C 0.329 1.754 0.670
C -0.211 0.713 -0.269
C -0.582 1.059 -1.483
O -0.918 1.368 -2.557
C -0.315 -0.714 0.175
C -1.358 -1.084 1.262
C -1.555 -2.428 0.526
C -0.967 -1.770 -0.741
H 3.859 1.678 -0.472
H 2.584 2.836 -0.890
H 2.385 1.106 -1.273
H 0.182 2.761 0.280
H -0.188 1.691 1.628
H 0.672 -1.056 0.494
H -2.241 -0.452 1.170
H -1.029 -1.107 2.298
H -0.887 -3.193 0.918
H -2.562 -2.831 0.467
H -1.757 -1.326 -1.349
H -0.314 -2.360 -1.378

FC[C@H]1C[C@@H]1/C=C/[SiH3]

Bonds of each atom but hydrogen, with their lengths:
F1: C2 1.389
C2: F1 1.389, C3 1.490, H9 1.091, H10 1.091
C3: C2 1.490, C4 1.495, C5 1.511, H11 1.081
C4: C3 1.495, C5 1.508, H12 1.080, H13 1.080
C5: C3 1.511, C4 1.508, C6 1.481, H14 1.080
C6: C5 1.481, C7 1.342, H15 1.085
C7: C6 1.342, Si8 1.849, H16 1.087
Si8: C7 1.849, H17 1.476, H18 1.478, H19 1.476

19
FC[C@H]1C[C@@H]1/C=C/[SiH3]
F 2.047 2.763 -0.161
C 1.823 1.920 -1.242
C 0.706 0.979 -0.949
C 0.738 -0.377 -1.578
C 0.988 -0.237 -0.097
C -0.024 -0.701 0.879
C -1.353 -0.721 0.692
Si -2.519 -1.316 1.998
H 2.747 1.372 -1.430
H 1.599 2.552 -2.103
H -0.266 1.429 -0.800
H -0.201 -0.821 -1.874
H 1.582 -0.625 -2.205
H 2.015 -0.346 0.220
H 0.376 -1.042 1.828
H -1.748 -0.377 -0.261
H -1.726 -1.755 3.163
H -3.331 -2.449 1.506
H -3.452 -0.251 2.415